# Calculated geometry (gas phase, Å, at the energy minimum)

40
C14H24OS
H 4.246 -2.198 0.622
H -2.928 0.418 -1.011
C -3.306 1.139 1.898
H -1.666 -0.739 0.103
C 2.439 -1.564 1.509
C 1.835 -1.384 -1.753
S -4.074 1.927 0.464
C -0.452 1.689 -1.554
H 1.152 -2.018 -2.326
C -0.960 1.162 0.907
H 2.206 -3.165 -0.582
O 1.358 -0.661 1.403
C -1.419 1.866 -0.381
C 1.009 -0.350 -0.979
C 0.450 -0.923 0.335
C -1.857 1.564 2.082
H -1.449 2.937 -0.158
H 3.547 -2.656 -1.570
H 1.678 0.460 -0.672
H 2.987 -1.242 2.393
H -1.464 1.109 2.995
C 2.755 -2.282 -0.919
H -0.902 -0.396 -2.009
H 0.411 0.300 -2.916
H 0.459 2.255 -1.337
H -1.823 2.648 2.212
C -0.894 -0.367 0.779
C -2.842 1.481 -0.782
H 3.732 -0.613 0.076
H 2.053 -2.575 1.699
H 2.433 -0.841 -2.490
H -1.100 -0.818 1.752
H -0.902 2.161 -2.431
H -3.390 0.055 1.805
H -3.910 1.443 2.752
C -0.034 0.264 -1.919
H 0.048 1.517 1.138
C 3.375 -1.618 0.309
H -3.134 2.028 -1.679
H 0.333 -2.011 0.236
SMILES: C1CC[C@H]2CC[C@H]3CSCC[C@H]3C[C@@H]2OC1

42
C15H26S
H -0.685 1.935 4.079
C 1.453 0.961 0.054
C 1.195 -3.034 -3.216
S -0.559 -3.053 -3.686
C -0.757 3.196 2.343
C 1.200 0.323 -1.326
H -0.571 1.643 0.152
H -0.536 4.098 2.917
H 1.743 -3.366 -4.096
H 0.538 -1.483 1.085
H 1.691 -1.652 -0.665
H -1.421 -0.059 -0.472
H 2.053 1.856 -0.127
H -2.301 2.489 3.679
H 0.344 0.812 -1.803
C 1.621 -1.639 -2.796
C -1.183 -1.072 -0.143
C -1.366 2.130 3.245
C 0.501 2.689 1.646
H 2.083 0.300 0.656
H -2.353 0.978 1.711
H -1.098 -0.788 -3.026
H -2.142 -1.585 -0.049
H 0.883 3.453 0.966
H 1.298 -0.934 -3.567
H 2.711 -1.580 -2.754
H -0.268 -2.818 -0.933
C -0.301 0.337 1.835
H -0.971 -1.693 1.922
C -1.593 0.827 2.486
H -1.979 0.060 3.161
H 2.061 0.583 -1.947
H -2.203 -1.993 -2.372
C -0.454 -1.048 1.208
H 1.375 -3.754 -2.416
H 0.447 0.244 2.635
C -0.377 -1.771 -1.235
C -1.152 -1.768 -2.548
H -1.490 3.479 1.580
C 0.227 1.401 0.864
H 1.286 2.500 2.386
C 1.052 -1.205 -1.433
SMILES: C1CC[C@H]2CC[C@H]3CSCC[C@H]3CC[C@@H]2C1

43
C15H27N
C 1.553 -0.495 -0.215
C 0.806 0.234 -1.347
H -1.994 0.197 -2.258
C -1.624 0.311 0.408
H 0.413 -3.784 2.164
C -2.233 1.182 -1.843
H -1.669 2.378 -0.165
H -1.539 -0.646 -0.114
H -3.281 1.140 -1.537
C -0.695 0.303 1.627
H -0.407 3.090 -4.069
H -2.649 2.004 -3.796
H -2.666 0.375 0.727
H -1.261 0.531 2.534
C -0.562 2.320 -3.312
N 0.898 -0.958 2.968
H 1.337 2.706 -2.345
H 2.013 0.231 0.463
H -0.246 1.371 -3.756
H 0.654 1.957 -0.107
H -2.361 3.209 -2.551
C 1.850 -2.562 1.139
H 2.101 -3.269 0.346
H 1.545 0.456 -2.120
H -0.024 3.591 -1.678
C 1.181 -2.282 3.527
H 0.505 -0.358 3.681
C -0.007 -1.035 1.827
H 2.387 -1.025 -0.683
C 0.810 -1.551 0.616
H 0.070 1.076 1.547
H 2.061 -4.067 2.683
C 0.282 2.619 -2.079
H 0.383 -2.629 4.195
C -2.032 2.235 -2.925
H -0.803 -1.776 2.013
C 1.361 -3.288 2.383
C 0.124 1.564 -0.978
H 0.095 -0.455 -1.814
H 0.123 -2.086 -0.048
H 2.098 -2.216 4.114
H 2.766 -2.021 1.387
C -1.363 1.422 -0.608
SMILES: C1CC[C@@H]2CC[C@H]3CCCN[C@H]3CC[C@@H]2C1

43
C15H27N
H 2.873 -0.385 -3.588
C 0.626 -0.600 -1.666
C 1.845 -0.112 -3.835
H -1.886 2.154 1.999
C 1.581 1.349 -3.428
C 0.068 -1.888 0.562
H -0.603 -0.647 4.999
H 1.126 -1.687 0.756
H -0.106 -2.307 3.205
H -1.822 1.454 4.390
H -2.042 -0.994 4.054
H 1.356 2.116 -0.723
H 1.604 -0.526 -1.173
N 0.228 1.563 -2.932
C -1.198 0.942 3.656
C -0.208 -1.247 2.961
H -0.214 1.418 3.693
C 0.357 1.718 -0.525
C -0.987 0.373 1.182
H -0.086 -1.072 -3.633
C -0.792 -1.103 1.556
H 2.269 1.645 -2.635
H -1.269 -1.493 -1.103
H 1.174 0.382 0.947
H 1.761 2.025 -4.263
C -0.203 -1.678 -0.934
H -2.812 0.689 2.274
H 1.736 -0.233 -4.914
H -0.069 -2.947 0.794
C -0.033 0.808 -1.694
H 1.259 -2.065 -3.121
C 0.340 1.081 0.862
H -0.431 1.279 -3.646
C -1.051 -0.533 4.011
H 0.804 -0.827 2.968
C 0.876 -1.044 -3.109
H -0.320 2.574 -0.550
H 0.539 1.862 1.599
H -1.600 0.390 0.279
H -1.114 0.652 -1.673
H 0.011 -2.626 -1.431
H -1.790 -1.559 1.565
C -1.797 1.098 2.263
SMILES: C1CC[C@@H]2CC[C@H]3CCCN[C@@H]3CC[C@@H]2C1

39
C13H24N2
N 1.411 3.113 1.301
H 0.731 -0.991 0.271
C 0.382 3.345 2.308
C -1.233 -3.262 -0.916
H 0.184 2.608 -0.278
C -1.531 1.044 0.814
H 0.820 -2.191 -2.503
H -1.511 -1.899 0.728
H -2.642 0.554 -0.936
H -1.146 1.368 -1.276
C -0.138 1.264 1.397
H 2.444 0.718 0.472
H -1.128 -0.860 -2.101
C -0.972 -0.757 -1.018
H 0.780 3.841 3.190
H -2.777 -1.813 -0.487
C -1.588 0.594 -0.646
C 0.545 -0.899 -0.804
H 0.604 -4.340 -1.277
H -1.523 -3.321 -1.970
H 2.220 2.705 1.763
H -0.383 3.982 1.862
C 1.004 -2.221 -1.423
H 2.548 1.980 -0.745
H -1.733 -4.086 -0.404
H 0.556 -3.481 0.251
C -1.698 -1.924 -0.351
H 0.363 1.612 3.345
H -2.073 0.344 1.453
C 0.279 -3.412 -0.806
H -2.062 1.996 0.895
H 0.802 0.823 -2.103
N -0.220 2.053 2.646
C 1.862 1.273 -0.274
C 1.367 0.287 -1.336
H 2.252 -0.106 -1.842
H 0.323 0.306 1.634
C 0.801 2.080 0.455
H 2.083 -2.330 -1.289
SMILES: C1CC[C@H]2CC[C@@H]3NCN[C@H]3CC[C@@H]2C1

39
C13H24N2
H 1.963 1.150 0.550
H -2.391 -0.269 -0.699
C -0.794 -1.564 -1.493
H -0.301 0.092 3.674
H 2.434 1.312 3.108
C -0.908 1.044 -1.548
C -0.106 0.834 0.960
C -0.154 1.683 2.235
H 0.515 -1.191 -3.002
H 0.008 2.548 -0.318
N -0.356 -1.694 -2.889
H 1.474 -0.106 -1.396
H -3.123 -1.130 -2.641
H 2.133 -0.104 4.103
H 0.018 0.935 -2.114
N -2.385 -0.453 -2.787
C 1.310 0.287 0.733
H 2.853 -0.754 1.810
H -0.779 -0.018 1.115
C 0.369 -1.762 -0.526
C -0.654 1.688 -0.185
H -1.177 2.031 2.393
H -1.492 -2.387 -1.300
C 1.770 0.452 3.236
H 1.233 -1.323 2.164
H 0.306 1.600 4.340
C -1.662 -0.283 -1.513
H -1.609 2.097 0.161
H 0.460 2.577 2.078
H -0.958 -0.281 -4.338
C 1.444 -0.668 -0.464
C 0.351 0.947 3.467
H 2.423 -1.144 -0.384
C 1.828 -0.421 1.991
C -1.402 -1.049 -3.703
H -1.906 -1.771 -4.344
H -1.525 1.732 -2.127
H -0.039 -1.930 0.472
H 0.830 -2.707 -0.819
SMILES: C1CC[C@H]2CC[C@@H]3NCN[C@@H]3CC[C@@H]2C1